Electron affinities of radicals (calculated, gas phase, 298.15 K, ±2 kJ/mol):

radical	anion	electron affinity (kJ/mol)
C=CCOC(=O)[C](C)O	C=CCOC(=O)[C-](C)O	112.2
O=C([CH]O)C=CCBr	O=C(C=CCBr)[CH-]O	198.6
[O]CCCc1cccc(F)c1	[O-]CCCc1cccc(F)c1	212.1
[CH2]C(=O)c1cccc(CCO)c1	[CH2-]C(=O)c1cccc(CCO)c1	212.5
C=C[CH]C(=O)c1cccc(Br)c1	C=C[CH-]C(=O)c1cccc(Br)c1	217.4
C=CCOC(=O)C(C)[O]	C=CCOC(=O)C(C)[O-]	228.4
CC(=O)c1cccc(CC[O])c1	CC(=O)c1cccc(CC[O-])c1	229.8
[O]CC(=O)C=CCBr	O=C(C=CCBr)C[O-]	251.3
[O]C(c1ccc(C(F)F)[nH]1)C1CCCCSC1	[O-]C(c1ccc(C(F)F)[nH]1)C1CCCCSC1	272.7
OC(C1=CC=C(C(F)F)[N]1)C1CCCCSC1	OC(c1ccc(C(F)F)[n-]1)C1CCCCSC1	290.7